Calculated acidities of CC(=O)CC=COC(C)=O (gas phase, 298.15 K, from a machine-learned potential, ±2 kJ/mol)

ion formed: atom, deprotonation enthalpy (kJ/mol)
CC(=O)[CH-]C=COC(C)=O: C, 1456.0
[CH2-]C(=O)OC=CCC(C)=O: C, 1488.3
[CH2-]C(=O)CC=COC(C)=O: C, 1517.1